Calculated bond dissociation enthalpies (gas phase, 298.15 K, ±0.02 eV)

C#CC1CCC=C1C(=O)O:

| bond | radicals formed | bond dissociation enthalpy (eV) |
| --- | --- | --- |
| C-H | C#C[C]1CCC=C1C(=O)O + [H] (hydrogen atom) | 3.441 |
| C-H | C#CC1C[CH]C=C1C(=O)O + [H] (hydrogen atom) | 3.575 |
| C-H | C#CC1[CH]CC=C1C(=O)O + [H] (hydrogen atom) | 4.275 |
| C-O | C#CC1CCC=C1[C]=O + [OH] (hydroxyl radical) | 4.716 |
| C-C | C#CC1[C]=CCC1 + O=[C]O | 4.740 |
| C-C | [C]#C + O=C(O)C1=CCC[CH]1 | 4.755 |
| O-H | C#CC1CCC=C1C([O])=O + [H] (hydrogen atom) | 4.761 |
| C-H | C#CC1CC[C]=C1C(=O)O + [H] (hydrogen atom) | 4.986 |
| C-H | [C]#CC1CCC=C1C(=O)O + [H] (hydrogen atom) | 5.770 |

N#CN1CCC(C(F)(F)F)CC1:

| bond | radicals formed | bond dissociation enthalpy (eV) |
| --- | --- | --- |
| C-H | N#CN1[CH]CC(C(F)(F)F)CC1 + [H] (hydrogen atom) | 4.114 |
| C-C | N#CN1CC[CH]CC1 + F[C](F)F | 4.326 |
| C-H | N#CN1CC[C](C(F)(F)F)CC1 + [H] (hydrogen atom) | 4.334 |
| C-H | N#CN1C[CH]C(C(F)(F)F)CC1 + [H] (hydrogen atom) | 4.413 |
| C-N | [C]#N + FC(F)(F)C1CC[N]CC1 | 4.797 |
| C-F | N#CN1CCC([C](F)F)CC1 + [F] (fluorine atom) | 5.541 |

CC(=O)Oc1cc([N+](=O)[O-])on1:

| bond | radicals formed | bond dissociation enthalpy (eV) |
| --- | --- | --- |
| C-N | CC(=O)Oc1c[c]on1 + O=[N+][O-] | 3.017 |
| C-O | C[C]=O (acetyl radical) + [O]c1cc([N+](=O)[O-])on1 | 3.534 |
| C-C | [CH3] (methyl radical) + O=[C]Oc1cc([N+](=O)[O-])on1 | 4.189 |
| C-H | [CH2]C(=O)Oc1cc([N+](=O)[O-])on1 + [H] (hydrogen atom) | 4.275 |
| C-O | CC([O])=O + O=[N+]([O-])c1c[c]no1 | 4.485 |
| C-H | CC(=O)Oc1[c]c([N+](=O)[O-])on1 + [H] (hydrogen atom) | 5.346 |